Calculated conformers of COC(=O)[C@H]1[C@@H](/C=C\[C@H]2CSC[C@@H](S)C2)NCS[C@H]1O (gas phase, atoms numbered as in the SMILES, hydrogens last, from a machine-learned potential, ±0.1 kcal/mol)

| conformer | shape | ΔE (kcal/mol) |
| --- | --- | --- |
| 1 | C1-O2-C3-O4 2°; O2-C3-C5-C6 2°; C5-C6-C7-C8 -168°; C7-C8-C9-C10 -95°; C12-C13-S14-H34 63°; C3 on C5 axial; C7 on C6 equatorial; O20 on C19 equatorial; C8 on C9 equatorial; S14 on C13 equatorial; hydrogen bond O20-H···O4 1.93 Å | 0.00 |
| 2 | C1-O2-C3-O4 -2°; O2-C3-C5-C6 -162°; C5-C6-C7-C8 -134°; C7-C8-C9-C10 155°; C12-C13-S14-H34 53°; C3 on C5 equatorial; C7 on C6 axial; O20 on C19 axial; C8 on C9 axial; S14 on C13 axial | 3.53 |
| 3 | C1-O2-C3-O4 2°; O2-C3-C5-C6 2°; C5-C6-C7-C8 -168°; C7-C8-C9-C10 132°; C12-C13-S14-H34 -54°; hydrogen bond O20-H···O4 1.92 Å | 3.65 |
| 4 | C1-O2-C3-O4 3°; O2-C3-C5-C6 35°; C5-C6-C7-C8 -139°; C7-C8-C9-C10 153°; C12-C13-S14-H34 51°; C3 on C5 equatorial; C7 on C6 axial; O20 on C19 axial; C8 on C9 axial; S14 on C13 axial | 3.81 |
| 5 | C1-O2-C3-O4 -2°; O2-C3-C5-C6 -155°; C5-C6-C7-C8 -121°; C7-C8-C9-C10 149°; C12-C13-S14-H34 -177°; C3 on C5 equatorial; C7 on C6 axial; O20 on C19 axial; C8 on C9 axial; S14 on C13 axial | 4.61 |